# Heats of reaction (calculated, isolated molecules, 298.15 K, ±3 kJ/mol)

reaction: ΔH (kJ/mol) | Gibbs energy of reaction (kJ/mol) | log10 K
COCC(O)CP(=O)(O)O + chlorine, ClCl ⇌ COCC(O)C(Cl)P(=O)(O)O + hydrogen chloride, Cl: -101 | -100 | 17.5
COCC(O)CP(=O)(O)O ⇌ COC=CCP(=O)(O)O + water, O: 48 | -4 | 0.7
COCC(O)CP(=O)(O)O + methane, C ⇌ COCC(C)O + methylphosphonic acid, CP(=O)(O)O: 17 | -2 | 0.3
COCC(O)CP(=O)(O)O + chlorine, ClCl ⇌ O=P(O)(O)CC(O)COCCl + hydrogen chloride, Cl: -123 | -122 | 21.3
COCC(O)CP(=O)(O)O + methane, C ⇌ CCP(=O)(O)O + COCCO: 41 | 21 | -3.7
COCC(O)CP(=O)(O)O ⇌ COCC=CP(=O)(O)O + water, O: 69 | 19 | -3.4
COCC(O)CP(=O)(O)O ⇌ COCC(=O)CP(=O)(O)O + hydrogen, [H][H]: 78 | 40 | -7.0
FCC=NCCl + water, O ⇌ OCN=CCF + hydrogen chloride, Cl: 8 | 9 | -1.5
FCC=NCCl + chlorine, ClCl ⇌ FCC=NC(Cl)Cl + hydrogen chloride, Cl: -117 | -114 | 20.0
FCC=NCCl + chlorine, ClCl ⇌ FC(Cl)C=NCCl + hydrogen chloride, Cl: -124 | -121 | 21.1
FCC=NCCl + hydrogen, [H][H] ⇌ FCCNCCl: -118 | -80 | 14.0
FCC=NCCl + methane, C ⇌ CC=NCCl + fluoromethane, CF: 8 | 3 | -0.5
FCC=NCCl + methane, C ⇌ C=NCCl + CCF: 19 | 13 | -2.2
O=CCC=CC(=O)CC(F)(F)F + methylamine, CN ⇌ CN=CCC=CC(=O)CC(F)(F)F + water, O: -21 | -15 | 2.7
O=CCC=CC(=O)CC(F)(F)F + hydrogen cyanide, C#N ⇌ N#CC(O)(C=CCC=O)CC(F)(F)F: -29 | 19 | -3.3
O=CCC=CC(=O)CC(F)(F)F + water, O ⇌ O=CCC=CC(O)(O)CC(F)(F)F: -16 | 33 | -5.8
O=CCC=CC(=O)CC(F)(F)F + hydrogen bromide, Br ⇌ O=CCC(Br)CC(=O)CC(F)(F)F: -66 | -18 | 3.2
O=CCC=CC(=O)CC(F)(F)F + hydrogen bromide, Br ⇌ O=CCCC(Br)C(=O)CC(F)(F)F: -66 | -18 | 3.1
O=CCC=CC(=O)CC(F)(F)F + chlorine, ClCl ⇌ O=CC(Cl)C=CC(=O)CC(F)(F)F + hydrogen chloride, Cl: -108 | -106 | 18.6
O=CCC=CC(=O)CC(F)(F)F + hydroxylamine, NO ⇌ O=C(C=CCC=NO)CC(F)(F)F + water, O: -54 | -46 | 8.0
O=CCC=CC(=O)CC(F)(F)F + bromine, BrBr ⇌ O=CCC(Br)C(Br)C(=O)CC(F)(F)F: -103 | -52 | 9.1
ON1CCCO1 + chlorine, ClCl ⇌ ON1CC(Cl)CO1 + hydrogen chloride, Cl: -118 | -116 | 20.4
ON1CCCO1 + chlorine, ClCl ⇌ ON1OCCC1Cl + hydrogen chloride, Cl: -119 | -117 | 20.5